Computed heats of reaction (isolated molecules, 298.15 K, from a machine-learned potential, ±0.6 kcal/mol)

reaction: type; ΔH (kcal/mol); Gibbs energy of reaction (kcal/mol)
CCC(=O)OCC(N)=O + chlorine (ClCl) → CCC(=O)OC(Cl)C(N)=O + hydrogen chloride (Cl): chlorination of a saturated carbon; -26.4; -25.6
CCC(=O)OCC(N)=O + water (O) → CCC(=O)OCC(=O)O + ammonia (N): hydrolysis of the C(=O)-N bond; 2.1; 2.8
CCC(=O)OCC(N)=O + chlorine (ClCl) → CC(Cl)C(=O)OCC(N)=O + hydrogen chloride (Cl): chlorination of a saturated carbon; -27.1; -25.7
CCC(=O)OCC(N)=O + water (O) → propionic acid (CCC(=O)O) + NC(=O)CO: hydrolysis of the C(=O)-O bond; 1.6; 0.1
CCC(=O)OCC(N)=O + methane (C) → ethane (CC) + CC(=O)OCC(N)=O: exchange of groups with methane; 2.9; 1.6